Geometry of C/C=C/C=C/C=C\Cl, C7H9Cl, computed (isolated molecules, Å, at the energy minimum)

Rotational constants (GHz): 6.379, 0.481, 0.449

17
C7H9Cl
C -0.2436 -0.4042 -0.1667
C 0.1541 0.9662 -0.4029
H 0.7345 1.4536 0.3742
H 0.8488 3.1216 -2.6980
C -0.0836 -3.2212 2.2247
C -0.1538 1.6449 -1.5180
C 0.2507 3.0557 -1.7882
H 0.8346 3.4610 -0.9641
H -0.8187 -0.8922 -0.9478
H -0.7354 1.1415 -2.2843
H 0.6350 -0.6168 1.7351
H -0.4109 -4.2435 2.3178
H -0.9124 -2.9400 0.3605
C 0.0620 -1.0945 0.9499
H -0.6232 3.6917 -1.9361
C -0.3432 -2.4652 1.1511
Cl 0.8051 -2.6590 3.5929